Conformers, calculated (isolated molecules, atoms numbered as in the SMILES, hydrogens last, ±0.004 eV):

CC(C)NC(=O)NOC(F)(F)F

conformer: shape, relative energy (eV)
1: C1-C2-N4-C5 -77°; C2-N4-C5-O6 -5°; N4-C5-N7-O8 26°; C5-N7-O8-C9 -126°; N7-O8-C9-F10 -179°, 0.000
2: C1-C2-N4-C5 -156°; C2-N4-C5-O6 4°; N4-C5-N7-O8 28°; C5-N7-O8-C9 -128°; N7-O8-C9-F10 62°, 0.002
3: C1-C2-N4-C5 -155°; C2-N4-C5-O6 3°; N4-C5-N7-O8 -27°; C5-N7-O8-C9 -86°; N7-O8-C9-F10 -60°, 0.130
4: C1-C2-N4-C5 -73°; C2-N4-C5-O6 -10°; N4-C5-N7-O8 166°; C5-N7-O8-C9 115°; N7-O8-C9-F10 -178°, 0.174
5: C1-C2-N4-C5 -80°; C2-N4-C5-O6 7°; N4-C5-N7-O8 -167°; C5-N7-O8-C9 -115°; N7-O8-C9-F10 58°, 0.189

CCNC(=O)NC(C)C

1: C1-C2-N3-C4 -75°; C2-N3-C4-O5 -12°; N3-C4-N6-C7 169°; C4-N6-C7-C8 164°, 0.000
2: C1-C2-N3-C4 -175°; C2-N3-C4-O5 11°; N3-C4-N6-C7 -168°; C4-N6-C7-C8 -164°, 0.024
3: C1-C2-N3-C4 -83°; C2-N3-C4-O5 9°; N3-C4-N6-C7 -170°; C4-N6-C7-C8 158°, 0.037
4: C1-C2-N3-C4 172°; C2-N3-C4-O5 -160°; N3-C4-N6-C7 168°; C4-N6-C7-C8 -72°, 0.057
5: C1-C2-N3-C4 -66°; C2-N3-C4-O5 158°; N3-C4-N6-C7 -168°; C4-N6-C7-C8 -162°, 0.063

CCNC(=O)NC1CCC1

1: C1-C2-N3-C4 -76°; C2-N3-C4-O5 -12°; N3-C4-N6-C7 169°; C4-N6-C7-C8 -84°, 0.000
2: C1-C2-N3-C4 84°; C2-N3-C4-O5 -8°; N3-C4-N6-C7 169°; C4-N6-C7-C8 170°, 0.022
3: C1-C2-N3-C4 -75°; C2-N3-C4-O5 -11°; N3-C4-N6-C7 172°; C4-N6-C7-C8 -50°, 0.040
4: C1-C2-N3-C4 77°; C2-N3-C4-O5 13°; N3-C4-N6-C7 -18°; C4-N6-C7-C8 -172°, 0.044
5: C1-C2-N3-C4 175°; C2-N3-C4-O5 -11°; N3-C4-N6-C7 172°; C4-N6-C7-C8 -50°, 0.063

CCNC(=O)NCCO

1: C1-C2-N3-C4 -77°; C2-N3-C4-O5 -8°; N3-C4-N6-C7 179°; C4-N6-C7-C8 -69°; N6-C7-C8-O9 82°; hydrogen bond O9-H···O5 1.85 Å, 0.000
2: C1-C2-N3-C4 175°; C2-N3-C4-O5 -13°; N3-C4-N6-C7 165°; C4-N6-C7-C8 73°; N6-C7-C8-O9 -85°; hydrogen bond O9-H···O5 1.84 Å, 0.023
3: C1-C2-N3-C4 175°; C2-N3-C4-O5 -169°; N3-C4-N6-C7 168°; C4-N6-C7-C8 75°; N6-C7-C8-O9 -82°; hydrogen bond O9-H···O5 1.83 Å, 0.040
4: C1-C2-N3-C4 -70°; C2-N3-C4-O5 165°; N3-C4-N6-C7 -167°; C4-N6-C7-C8 -74°; N6-C7-C8-O9 84°; hydrogen bond O9-H···O5 1.83 Å, 0.052
5: C1-C2-N3-C4 76°; C2-N3-C4-O5 12°; N3-C4-N6-C7 -167°; C4-N6-C7-C8 -167°; N6-C7-C8-O9 -60°, 0.057

CCNC(=O)NCCl

1: C1-C2-N3-C4 -80°; C2-N3-C4-O5 -9°; N3-C4-N6-C7 -164°; C4-N6-C7-Cl8 83°, 0.000
2: C1-C2-N3-C4 175°; C2-N3-C4-O5 -6°; N3-C4-N6-C7 -1°; C4-N6-C7-Cl8 -73°, 0.010
3: C1-C2-N3-C4 -174°; C2-N3-C4-O5 7°; N3-C4-N6-C7 164°; C4-N6-C7-Cl8 -84°, 0.027
4: C1-C2-N3-C4 -179°; C2-N3-C4-O5 -174°; N3-C4-N6-C7 -167°; C4-N6-C7-Cl8 84°, 0.057
5: C1-C2-N3-C4 -70°; C2-N3-C4-O5 165°; N3-C4-N6-C7 -165°; C4-N6-C7-Cl8 84°, 0.066

CCNC(=O)NF

1: C1-C2-N3-C4 -84°; C2-N3-C4-O5 -3°; N3-C4-N6-F7 -25°, 0.000
2: C1-C2-N3-C4 159°; C2-N3-C4-O5 -2°; N3-C4-N6-F7 -25°, 0.021
3: C1-C2-N3-C4 -79°; C2-N3-C4-O5 -8°; N3-C4-N6-F7 173°, 0.219
4: C1-C2-N3-C4 -167°; C2-N3-C4-O5 8°; N3-C4-N6-F7 -173°, 0.242
5: C1-C2-N3-C4 70°; C2-N3-C4-O5 -156°; N3-C4-N6-F7 169°, 0.316